Bonds broken and formed (calculated, gas phase, 298.15 K, bond dissociation enthalpies in kJ/mol, machine-learned potential, ±2 kJ/mol)

C#CCCN=C + hydrogen ([H][H]) → C=N + ethylacetylene (C#CCC): ΔH -48.7 kJ/mol
  broken: N-C in C#CCCN=C 311.6, H-H in hydrogen ([H][H]) 435.4
  formed: N-H in C=N 367.5, C-H in ethylacetylene (C#CCC) 428.2

CC(=O)NCC=CC(=O)CC(F)(F)F + chloromethane (CCl) → CC=CCNC(C)=O + O=C(Cl)CC(F)(F)F: ΔH -15.1 kJ/mol
  broken: C-C in CC(=O)NCC=CC(=O)CC(F)(F)F 407.3, C-Cl in chloromethane (CCl) 349.7
  formed: C-C in CC=CCNC(C)=O 425.4, C-Cl in O=C(Cl)CC(F)(F)F 346.7